# Bond lengths and angles, computed (isolated molecules, atoms numbered as in the SMILES, hydrogens last)

## CC(C)(C)[C@H]1C[C@H](C(N)=O)OC1=O

{"bond": "C1-C2", "length_angstrom": 1.528}
{"bond": "C2-C3", "length_angstrom": 1.529}
{"bond": "C2-C4", "length_angstrom": 1.528}
{"bond": "C2-C5", "length_angstrom": 1.541}
{"bond": "C5-C6", "length_angstrom": 1.527}
{"bond": "C6-C7", "length_angstrom": 1.523}
{"bond": "C7-C8", "length_angstrom": 1.526}
{"bond": "C8-N9", "length_angstrom": 1.350}
{"bond": "C8=O10", "length_angstrom": 1.215}
{"bond": "C7-O11", "length_angstrom": 1.435}
{"bond": "O11-C12", "length_angstrom": 1.369}
{"bond": "C12=O13", "length_angstrom": 1.195}
{"bond": "C12-C5", "length_angstrom": 1.522}

{"angle": "C1-C2-C3", "value_degrees": 108.8}
{"angle": "C1-C2-C4", "value_degrees": 109.5}
{"angle": "C1-C2-C5", "value_degrees": 108.3}
{"angle": "C3-C2-C4", "value_degrees": 109.4}
{"angle": "C3-C2-C5", "value_degrees": 109.6}
{"angle": "C4-C2-C5", "value_degrees": 111.2}
{"angle": "C2-C5-C6", "value_degrees": 117.0}
{"angle": "C2-C5-C12", "value_degrees": 115.0}
{"angle": "C6-C5-C12", "value_degrees": 102.5}
{"angle": "C5-C6-C7", "value_degrees": 102.2}
{"angle": "C6-C7-C8", "value_degrees": 111.9}
{"angle": "C6-C7-O11", "value_degrees": 105.4}
{"angle": "C8-C7-O11", "value_degrees": 111.4}
{"angle": "C7-C8-N9", "value_degrees": 115.5}

## CC(C)(C)[C@H]1C[C@@H](C(N)=O)OC1=O

{"bond": "C1-C2", "length_angstrom": 1.529}
{"bond": "C2-C3", "length_angstrom": 1.528}
{"bond": "C2-C4", "length_angstrom": 1.529}
{"bond": "C2-C5", "length_angstrom": 1.539}
{"bond": "C5-C6", "length_angstrom": 1.526}
{"bond": "C6-C7", "length_angstrom": 1.525}
{"bond": "C7-C8", "length_angstrom": 1.515}
{"bond": "C8-N9", "length_angstrom": 1.349}
{"bond": "C8=O10", "length_angstrom": 1.216}
{"bond": "C7-O11", "length_angstrom": 1.436}
{"bond": "O11-C12", "length_angstrom": 1.366}
{"bond": "C12=O13", "length_angstrom": 1.195}
{"bond": "C12-C5", "length_angstrom": 1.522}

{"angle": "C1-C2-C3", "value_degrees": 109.5}
{"angle": "C1-C2-C4", "value_degrees": 108.8}
{"angle": "C1-C2-C5", "value_degrees": 109.5}
{"angle": "C3-C2-C4", "value_degrees": 109.4}
{"angle": "C3-C2-C5", "value_degrees": 111.4}
{"angle": "C4-C2-C5", "value_degrees": 108.2}
{"angle": "C2-C5-C6", "value_degrees": 117.2}
{"angle": "C2-C5-C12", "value_degrees": 115.4}
{"angle": "C6-C5-C12", "value_degrees": 102.2}
{"angle": "C5-C6-C7", "value_degrees": 102.0}
{"angle": "C6-C7-C8", "value_degrees": 112.5}
{"angle": "C6-C7-O11", "value_degrees": 105.3}
{"angle": "C8-C7-O11", "value_degrees": 111.4}
{"angle": "C7-C8-N9", "value_degrees": 115.8}

## C=C[C@H](Br)CCC(N)=O

{"bond": "C1=C2", "length_angstrom": 1.333}
{"bond": "C2-C3", "length_angstrom": 1.487}
{"bond": "C3-Br4", "length_angstrom": 1.967}
{"bond": "C3-C5", "length_angstrom": 1.522}
{"bond": "C5-C6", "length_angstrom": 1.523}
{"bond": "C6-C7", "length_angstrom": 1.517}
{"bond": "C7-N8", "length_angstrom": 1.359}
{"bond": "C7=O9", "length_angstrom": 1.216}

{"angle": "C1-C2-C3", "value_degrees": 123.1}
{"angle": "C2-C3-Br4", "value_degrees": 108.2}
{"angle": "C2-C3-C5", "value_degrees": 113.8}
{"angle": "Br4-C3-C5", "value_degrees": 108.0}
{"angle": "C3-C5-C6", "value_degrees": 112.2}
{"angle": "C5-C6-C7", "value_degrees": 112.7}
{"angle": "C6-C7-N8", "value_degrees": 114.8}
{"angle": "C6-C7-O9", "value_degrees": 123.0}
{"angle": "N8-C7-O9", "value_degrees": 122.1}

## CO[C@H]1[C@H](C)C[C@@H](B(O)O)N1CCl

{"bond": "C1-O2", "length_angstrom": 1.418}
{"bond": "O2-C3", "length_angstrom": 1.423}
{"bond": "C3-C4", "length_angstrom": 1.538}
{"bond": "C4-C5", "length_angstrom": 1.519}
{"bond": "C4-C6", "length_angstrom": 1.534}
{"bond": "C6-C7", "length_angstrom": 1.540}
{"bond": "C7-B8", "length_angstrom": 1.590}
{"bond": "B8-O9", "length_angstrom": 1.356}
{"bond": "B8-O10", "length_angstrom": 1.363}
{"bond": "C7-N11", "length_angstrom": 1.482}
{"bond": "N11-C12", "length_angstrom": 1.393}
{"bond": "C12-Cl13", "length_angstrom": 1.875}
{"bond": "N11-C3", "length_angstrom": 1.451}

{"angle": "C1-O2-C3", "value_degrees": 112.4}
{"angle": "O2-C3-C4", "value_degrees": 107.6}
{"angle": "O2-C3-N11", "value_degrees": 111.2}
{"angle": "C4-C3-N11", "value_degrees": 107.3}
{"angle": "C3-C4-C5", "value_degrees": 112.9}
{"angle": "C3-C4-C6", "value_degrees": 104.7}
{"angle": "C5-C4-C6", "value_degrees": 113.7}
{"angle": "C4-C6-C7", "value_degrees": 103.5}
{"angle": "C6-C7-B8", "value_degrees": 111.5}
{"angle": "C6-C7-N11", "value_degrees": 103.1}
{"angle": "B8-C7-N11", "value_degrees": 111.6}
{"angle": "C7-B8-O9", "value_degrees": 123.6}
{"angle": "C7-B8-O10", "value_degrees": 117.2}
{"angle": "O9-B8-O10", "value_degrees": 119.2}

## CO[C@H]1[C@@H](C)C[C@H](B(O)O)N1CCl

{"bond": "C1-O2", "length_angstrom": 1.414}
{"bond": "O2-C3", "length_angstrom": 1.401}
{"bond": "C3-C4", "length_angstrom": 1.533}
{"bond": "C4-C5", "length_angstrom": 1.519}
{"bond": "C4-C6", "length_angstrom": 1.546}
{"bond": "C6-C7", "length_angstrom": 1.551}
{"bond": "C7-B8", "length_angstrom": 1.599}
{"bond": "B8-O9", "length_angstrom": 1.363}
{"bond": "B8-O10", "length_angstrom": 1.353}
{"bond": "C7-N11", "length_angstrom": 1.477}
{"bond": "N11-C12", "length_angstrom": 1.376}
{"bond": "C12-Cl13", "length_angstrom": 1.931}
{"bond": "N11-C3", "length_angstrom": 1.459}

{"angle": "C1-O2-C3", "value_degrees": 112.7}
{"angle": "O2-C3-C4", "value_degrees": 109.1}
{"angle": "O2-C3-N11", "value_degrees": 110.4}
{"angle": "C4-C3-N11", "value_degrees": 105.2}
{"angle": "C3-C4-C5", "value_degrees": 114.5}
{"angle": "C3-C4-C6", "value_degrees": 104.4}
{"angle": "C5-C4-C6", "value_degrees": 114.2}
{"angle": "C4-C6-C7", "value_degrees": 105.6}
{"angle": "C6-C7-B8", "value_degrees": 113.6}
{"angle": "C6-C7-N11", "value_degrees": 104.3}
{"angle": "B8-C7-N11", "value_degrees": 117.7}
{"angle": "C7-B8-O9", "value_degrees": 120.4}
{"angle": "C7-B8-O10", "value_degrees": 124.3}
{"angle": "O9-B8-O10", "value_degrees": 115.2}

## CO[C@H]1[C@@H](C)C[C@@H](B(O)O)N1CCl

{"bond": "C1-O2", "length_angstrom": 1.410}
{"bond": "O2-C3", "length_angstrom": 1.407}
{"bond": "C3-C4", "length_angstrom": 1.523}
{"bond": "C4-C5", "length_angstrom": 1.516}
{"bond": "C4-C6", "length_angstrom": 1.528}
{"bond": "C6-C7", "length_angstrom": 1.536}
{"bond": "C7-B8", "length_angstrom": 1.588}
{"bond": "B8-O9", "length_angstrom": 1.361}
{"bond": "B8-O10", "length_angstrom": 1.355}
{"bond": "C7-N11", "length_angstrom": 1.482}
{"bond": "N11-C12", "length_angstrom": 1.400}
{"bond": "C12-Cl13", "length_angstrom": 1.858}
{"bond": "N11-C3", "length_angstrom": 1.462}

{"angle": "C1-O2-C3", "value_degrees": 112.7}
{"angle": "O2-C3-C4", "value_degrees": 108.7}
{"angle": "O2-C3-N11", "value_degrees": 111.4}
{"angle": "C4-C3-N11", "value_degrees": 104.7}
{"angle": "C3-C4-C5", "value_degrees": 115.2}
{"angle": "C3-C4-C6", "value_degrees": 101.7}
{"angle": "C5-C4-C6", "value_degrees": 115.3}
{"angle": "C4-C6-C7", "value_degrees": 102.6}
{"angle": "C6-C7-B8", "value_degrees": 113.0}
{"angle": "C6-C7-N11", "value_degrees": 102.8}
{"angle": "B8-C7-N11", "value_degrees": 111.4}
{"angle": "C7-B8-O9", "value_degrees": 123.1}
{"angle": "C7-B8-O10", "value_degrees": 119.8}
{"angle": "O9-B8-O10", "value_degrees": 117.0}